**Bond strengths (calculated, gas phase, 298.15 K, ±2 kJ/mol)**

**C#CC=CC#CC**

bond: radicals formed | bond dissociation enthalpy (kJ/mol)
C-C: [C]#C + [CH]=CC#CC | 588
C-C: [CH]=CC#C + [C]#CC | 587
C-H: [C]#CC=CC#CC + hydrogen atom, [H] | 539
C-C: [C]#CC=CC#C + methyl radical, [CH3] | 515
C-H: C#C[C]=CC#CC + hydrogen atom, [H] | 432
C-H: C#CC=[C]C#CC + hydrogen atom, [H] | 430
C-H: C#CC=CC#C[CH2] + hydrogen atom, [H] | 362

**CN(C)c1ccc(C(F)(F)F)nn1**

C-F: CN(C)c1ccc([C](F)F)nn1 + fluorine atom, [F] | 502
C-H: CN(C)c1c[c]c(C(F)(F)F)nn1 + hydrogen atom, [H] | 470
C-H: CN(C)c1[c]cc(C(F)(F)F)nn1 + hydrogen atom, [H] | 459
C-C: CN(C)c1cc[c]nn1 + F[C](F)F | 445
C-N: C[N]C + FC(F)(F)c1cc[c]nn1 | 418
C-H: [CH2]N(C)c1ccc(C(F)(F)F)nn1 + hydrogen atom, [H] | 383
C-N: methyl radical, [CH3] + C[N]c1ccc(C(F)(F)F)nn1 | 323

**C=Cc1cc(S(C)(=O)=O)on1**

C-C: vinyl radical, [CH]=C + CS(=O)(=O)c1c[c]no1 | 513
C-H: C=Cc1[c]c(S(C)(=O)=O)on1 + hydrogen atom, [H] | 513
C-H: [CH]=Cc1cc(S(C)(=O)=O)on1 + hydrogen atom, [H] | 468
C-H: C=[C]c1cc(S(C)(=O)=O)on1 + hydrogen atom, [H] | 454
C-H: [CH2]S(=O)(=O)c1cc(C=C)no1 + hydrogen atom, [H] | 438
C-S: C=Cc1c[c]on1 + C[S](=O)=O | 344
C-S: C=Cc1cc([S](=O)=O)on1 + methyl radical, [CH3] | 311